Calculated conformers (gas phase, atoms numbered as in the SMILES, hydrogens last, machine-learned potential, ±0.004 eV):

CC(=O)C/C=C\c1cccc(CC(C)=O)c1:

conformer	shape	relative energy (eV)
1	C1-C2-C4-C5 168°; C2-C4-C5-C6 103°; C5-C6-C7-C8 133°; C10-C11-C12-C13 -114°; C11-C12-C13-C14 167°	0.000
2	C1-C2-C4-C5 -68°; C2-C4-C5-C6 -101°; C5-C6-C7-C8 -147°; C10-C11-C12-C13 -72°; C11-C12-C13-C14 -75°	0.036
3	C1-C2-C4-C5 -72°; C2-C4-C5-C6 -101°; C5-C6-C7-C8 -146°; C10-C11-C12-C13 -68°; C11-C12-C13-C14 -71°	0.039
4	C1-C2-C4-C5 -38°; C2-C4-C5-C6 -50°; C5-C6-C7-C8 153°; C10-C11-C12-C13 -58°; C11-C12-C13-C14 -64°	0.055
5	C1-C2-C4-C5 -86°; C2-C4-C5-C6 109°; C5-C6-C7-C8 -131°; C10-C11-C12-C13 -111°; C11-C12-C13-C14 76°	0.107

CCc1coc(C(F)(F)F)n1:

conformer	shape	relative energy (eV)
1	C1-C2-C3-C4 -117°; O5-C6-C7-F8 -175°	0.000
2	C1-C2-C3-C4 1°; O5-C6-C7-F8 71°	0.005